## Conformers, calculated (isolated molecules, atoms numbered as in the SMILES, hydrogens last, machine-learned potential, ±0.4 kJ/mol)

### CC(=O)Nc1ccc(C(C)(C)C)nn1

conformer: shape | ΔE (kJ/mol)
1: C1-C2-N4-C5 -178°; C2-N4-C5-C6 -1°; C7-C8-C9-C10 -121° | 0.0
2: C1-C2-N4-C5 0°; C2-N4-C5-C6 180°; C7-C8-C9-C10 0° | 19.6
3: C1-C2-N4-C5 0°; C2-N4-C5-C6 180°; C7-C8-C9-C10 -180° | 20.2
4: C1-C2-N4-C5 0°; C2-N4-C5-C6 0°; C7-C8-C9-C10 -59° | 25.0

### C=C(CO/C=C\C1CCC1)c1ccc(Cl)cc1

1: C1-C2-C3-O4 134°; C2-C3-O4-C5 -64°; C3-O4-C5-C6 142°; C5-C6-C7-C8 -124°; C1-C2-C11-C12 -28° | 0.0
2: C1-C2-C3-O4 135°; C2-C3-O4-C5 -63°; C3-O4-C5-C6 142°; C5-C6-C7-C8 127°; C1-C2-C11-C12 151° | 0.1
3: C1-C2-C3-O4 -134°; C2-C3-O4-C5 67°; C3-O4-C5-C6 -136°; C5-C6-C7-C8 -167°; C1-C2-C11-C12 33° | 7.1
4: C1-C2-C3-O4 -104°; C2-C3-O4-C5 -168°; C3-O4-C5-C6 154°; C5-C6-C7-C8 -126°; C1-C2-C11-C12 -25° | 8.4
5: C1-C2-C3-O4 -128°; C2-C3-O4-C5 -169°; C3-O4-C5-C6 170°; C5-C6-C7-C8 -158°; C1-C2-C11-C12 33° | 10.6

### C/C=C/C(=O)OCCO

1: C2-C3-C4-O5 -1°; C3-C4-O6-C7 176°; C4-O6-C7-C8 73°; O6-C7-C8-O9 -93°; C7-C8-O9-H19 43°; hydrogen bond O9-H···O5 1.91 Å | 0.0
2: C2-C3-C4-O5 1°; C3-C4-O6-C7 -180°; C4-O6-C7-C8 -178°; O6-C7-C8-O9 -63°; C7-C8-O9-H19 57° | 2.1
3: C2-C3-C4-O5 180°; C3-C4-O6-C7 175°; C4-O6-C7-C8 74°; O6-C7-C8-O9 -93°; C7-C8-O9-H19 43°; hydrogen bond O9-H···O5 1.91 Å | 2.8
4: C2-C3-C4-O5 3°; C3-C4-O6-C7 180°; C4-O6-C7-C8 -86°; O6-C7-C8-O9 -62°; C7-C8-O9-H19 57° | 3.3
5: C2-C3-C4-O5 -178°; C3-C4-O6-C7 180°; C4-O6-C7-C8 179°; O6-C7-C8-O9 63°; C7-C8-O9-H19 -55° | 5.1

### C/C=C\C(=O)OCCO

1: C2-C3-C4-O5 0°; C3-C4-O6-C7 -175°; C4-O6-C7-C8 -74°; O6-C7-C8-O9 93°; C7-C8-O9-H19 -42°; hydrogen bond O9-H···O5 1.91 Å | 0.0
2: C2-C3-C4-O5 -3°; C3-C4-O6-C7 -180°; C4-O6-C7-C8 178°; O6-C7-C8-O9 -63°; C7-C8-O9-H19 56° | 1.3
3: C2-C3-C4-O5 2°; C3-C4-O6-C7 -179°; C4-O6-C7-C8 90°; O6-C7-C8-O9 62°; C7-C8-O9-H19 -57° | 2.8
4: C2-C3-C4-O5 -176°; C3-C4-O6-C7 -176°; C4-O6-C7-C8 -73°; O6-C7-C8-O9 95°; C7-C8-O9-H19 -45°; hydrogen bond O9-H···O5 1.91 Å | 6.4
5: C2-C3-C4-O5 -4°; C3-C4-O6-C7 179°; C4-O6-C7-C8 -82°; O6-C7-C8-O9 -68°; C7-C8-O9-H19 169° | 8.5

### N#Cc1ccc(CC(=N)C(N)=O)cc1

1: C5-C6-C7-C8 -90°; C6-C7-C8-N9 -1°; C7-C8-C10-N11 -180°; C8-C10-N11-H20 -180° | 0.0
2: C5-C6-C7-C8 -88°; C6-C7-C8-N9 -98°; C7-C8-C10-N11 -173°; C8-C10-N11-H20 -3° | 2.6
3: C5-C6-C7-C8 -83°; C6-C7-C8-N9 -97°; C7-C8-C10-N11 -173°; C8-C10-N11-H20 -176° | 2.6

### CC(=O)NC1=C[C@H]1Cc1ccccc1

1: C1-C2-N4-C5 1°; C2-N4-C5-C6 0°; C6-C7-C8-C9 142°; C7-C8-C9-C10 -89° | 0.0
2: C1-C2-N4-C5 -1°; C2-N4-C5-C6 0°; C6-C7-C8-C9 -84°; C7-C8-C9-C10 -91° | 4.4
3: C1-C2-N4-C5 1°; C2-N4-C5-C6 0°; C6-C7-C8-C9 -81°; C7-C8-C9-C10 -85° | 4.5
4: C1-C2-N4-C5 179°; C2-N4-C5-C6 2°; C6-C7-C8-C9 137°; C7-C8-C9-C10 -91° | 5.1